# Geometry of O=C(O[C@H]1CS[C@@H](NN(CO)C(F)(F)F)C1)c1ccccn1, C12H14F3N3O3S (calculated, isolated molecules, Å, at the energy minimum)

Rotational constants (GHz): 0.625, 0.090, 0.087

36
C12H14F3N3O3S
F -2.06 1.77 4.23
C 2.16 -4.28 -1.34
H -1.60 4.32 0.81
C 1.96 -4.92 -3.63
O 1.33 -0.76 -1.12
C -2.65 2.68 3.47
C 1.80 -3.00 -1.72
F -2.81 3.79 4.19
C 1.60 -3.60 -3.91
C 1.18 1.60 -0.88
N -1.63 1.76 1.61
C -0.23 1.52 1.40
H 2.52 -6.28 -2.06
H 2.00 -5.65 -4.42
H -0.04 -0.64 1.37
H 2.11 0.24 0.51
H 1.37 -3.30 -4.92
S 0.68 2.79 0.39
H -0.87 0.05 -0.03
N -1.88 2.96 2.33
C 1.71 -1.95 -0.65
O 1.96 -2.18 0.51
H -4.24 3.49 1.23
H 0.25 1.51 2.38
F -3.89 2.22 3.20
C 1.24 0.28 -0.14
H -2.65 4.87 2.14
C 2.24 -5.27 -2.31
C -2.39 4.04 1.49
H -2.16 1.79 0.75
H 2.15 1.89 -1.28
H 2.37 -4.48 -0.30
C -0.04 0.19 0.67
N 1.52 -2.65 -2.98
H 0.46 1.55 -1.69
O -3.47 3.65 0.68